Calculated enthalpies of isomers (gas phase, 298.15 K)

C4H11ClN4O (±0.2 kcal/mol):

isomer: enthalpy above the lowest of these (kcal/mol)
- CN(N)[C@@]1(Cl)CO[C@H]1NN: 0.1
- CN(N)[C@@]1(Cl)CO[C@@H]1NN: 0.0

C15H19N3O4 (±0.3 kcal/mol):

- COc1nc(O[C@@H]2C[C@@H]3CCCNC[C@H]3O2)cc(C#N)c1O: 1.6
- COc1nc(O[C@@H]2C[C@@H]3CCCNC[C@@H]3O2)cc(C#N)c1O: 1.6
- COc1nc(O[C@@H]2C[C@H]3CCCNC[C@@H]3O2)cc(C#N)c1O: 0.7
- COc1nc(O[C@@H]2C[C@H]3CCCNC[C@H]3O2)cc(C#N)c1O: 0.0

C9H11N5O2S (±0.3 kcal/mol):

- CN(C#Cc1nnsn1)[C@@H]1CC[C@H]([N+](=O)[O-])C1: 1.5
- CN(C#Cc1nnsn1)[C@@H]1CC[C@@H]([N+](=O)[O-])C1: 0.0

C9H9NO2 (±0.2 kcal/mol):

- C#CC[C@@H]1C(=O)OC[C@@H]1CC#N: 0.5
- C#CC[C@@H]1C(=O)OC[C@H]1CC#N: 0.0

C12H14O3 (±0.7 kcal/mol):

- O=CC[C@@H](C[C@H]1CO1)Oc1ccccc1: 46.8
- COc1ccc(C(CC=O)CC=O)cc1: 27.5
- COc1ccc(C[C@@H](C=O)C(C)=O)cc1: 20.9
- CC(=O)O[C@@H](C=O)CCc1ccccc1: 1.9
- CC(=O)O[C@@H](CC=O)Cc1ccccc1: 0.0

C11H14O (±0.2 kcal/mol):

- C#C/C=C/[C@@H](OC=C)C1CCC1: 1.2
- C#C/C=C\[C@@H](OC=C)C1CCC1: 0.0

C7H10O2S (±0.2 kcal/mol):

- CC#C[C@@H](O)/C=C\[S@](C)=O: 0.9
- CC#C[C@@H](O)/C=C\[S@@](C)=O: 0.8
- CC#C[C@@H](O)/C=C/[S@](C)=O: 0.1
- CC#C[C@@H](O)/C=C/[S@@](C)=O: 0.0

C6H10O4S (±0.5 kcal/mol):

- CS[C@@H](O)C(=O)OCC(C)=O: 0.5
- CSCOC(=O)[C@@H](O)C(C)=O: 0.0